## Computed isomers (isolated molecules, 298.15 K)

### C8H15BN2O4 (±3 kJ/mol)

isomer: enthalpy above the lowest of these (kJ/mol)
CC(=O)N(B(O)O)[C@H]1C[C@@H]2CCO[C@@]21N: 0.0
CCO[C@H]1C[C@]1(NC(=O)[C@@H]1CN1)B(O)O: 217.7

### C14H16O2 (±1.1 kJ/mol)

O=C[C@H]1CCC(=O)[C@H](Cc2ccccc2)C1: 0.0
O=C[C@H]1CCC(=O)[C@@H](Cc2ccccc2)C1: 1.5

### CN4O3 (±1.5 kJ/mol)

O=[N+]([O-])c1nnno1: 0.0
O=[N+]([O-])c1nnon1: 34.6

### C8H11FO (±0.8 kJ/mol)

C=C[C@H]1C[C@H](F)CCC1=O: 0.0
C=C[C@H]1C[C@@H](F)CCC1=O: 4.3

### C13H23N5O (±1.2 kJ/mol)

OCCN(Cc1cn[nH]n1)[C@H]1C[C@@H]2CCCC[C@@H]2N1: 0.0
OCCN(Cc1cn[nH]n1)[C@H]1C[C@H]2CCCC[C@H]2N1: 5.5
OCCN(Cc1cn[nH]n1)[C@H]1C[C@H]2CCCC[C@@H]2N1: 6.5
OCCN(Cc1cn[nH]n1)[C@H]1C[C@@H]2CCCC[C@H]2N1: 12.1

### C15H20FN5O2 (±1.4 kJ/mol)

CCO[C@](CO)(Cc1ccncn1)[C@H]1CNc2[nH]ncc2[C@@H]1F: 0.0
CCO[C@](CO)(Cc1ccncn1)[C@@H]1CNc2[nH]ncc2[C@@H]1F: 15.2
CCO[C@](CO)(Cc1ccncn1)[C@H]1CNc2[nH]ncc2[C@H]1F: 19.0
CCO[C@](CO)(Cc1ccncn1)[C@@H]1CNc2[nH]ncc2[C@H]1F: 20.7

### C6H14O (±1.4 kJ/mol)

CCC(C)(C)CO: 0.0
CCC(C)(C)OC: 30.1

### C15H18N2OS2 (±1.3 kJ/mol)

CC(=O)c1nc(C#C[C@H]2CC[C@H]3CCSC[C@@H]3C2)ns1: 0.0
CC(=O)c1nc(C#C[C@H]2CC[C@@H]3CCSC[C@H]3C2)ns1: 0.2
CC(=O)c1nc(C#C[C@H]2CC[C@@H]3CCSC[C@@H]3C2)ns1: 29.8
CC(=O)c1nc(C#C[C@H]2CC[C@H]3CCSC[C@H]3C2)ns1: 32.7